Conformers (calculated, gas phase, atoms numbered as in the SMILES, hydrogens last, from a machine-learned potential, ±0.4 kJ/mol)

COC(=O)[C@@H]1C[C@@]2(/C=N/OP(C)C)CNC[C@@H](OC)[C@@H]2N1:

conformer: shape, energy above the lowest (kJ/mol)
1: C1-O2-C3-O4 3°; O2-C3-C5-C6 -66°; C6-C7-C8-N9 3°; C8-N9-O10-P11 -164°; N9-O10-P11-C12 56°; C6 on C7 equatorial; C8 on C7 axial; O18 on C17 equatorial; N21 on C20 equatorial, 0.00
2: C1-O2-C3-O4 3°; O2-C3-C5-C6 -70°; C6-C7-C8-N9 13°; C8-N9-O10-P11 -170°; N9-O10-P11-C12 -47°; C6 on C7 equatorial; C8 on C7 axial; O18 on C17 equatorial; N21 on C20 equatorial, 4.34
3: C1-O2-C3-O4 -1°; O2-C3-C5-C6 -77°; C6-C7-C8-N9 122°; C8-N9-O10-P11 -180°; N9-O10-P11-C12 86°; C6 on C7 equatorial; C8 on C7 axial; O18 on C17 equatorial; N21 on C20 equatorial; hydrogen bond N21-H···O4 2.22 Å, 5.74
4: C1-O2-C3-O4 3°; O2-C3-C5-C6 -168°; C6-C7-C8-N9 127°; C8-N9-O10-P11 -179°; N9-O10-P11-C12 174°; C6 on C7 equatorial; C8 on C7 axial; O18 on C17 equatorial; N21 on C20 equatorial, 8.49
5: C1-O2-C3-O4 3°; O2-C3-C5-C6 -178°; C6-C7-C8-N9 88°; C8-N9-O10-P11 -179°; N9-O10-P11-C12 -51°; C6 on C7 equatorial; C8 on C7 axial; O18 on C17 equatorial; N21 on C20 equatorial, 11.17

COC(=O)[C@@H]1C[C@@]2(/C=N\OP(C)C)CNC[C@H](OC)[C@H]2N1:

1: C1-O2-C3-O4 -1°; O2-C3-C5-C6 -96°; C6-C7-C8-N9 54°; C8-N9-O10-P11 -180°; N9-O10-P11-C12 -51°; C6 on C7 equatorial; C8 on C7 axial; O18 on C17 axial; N21 on C20 axial, 0.00
2: C1-O2-C3-O4 -1°; O2-C3-C5-C6 -62°; C6-C7-C8-N9 59°; C8-N9-O10-P11 172°; N9-O10-P11-C12 50°, 2.15
3: C1-O2-C3-O4 -2°; O2-C3-C5-C6 -63°; C6-C7-C8-N9 59°; C8-N9-O10-P11 -176°; N9-O10-P11-C12 82°, 8.05
4: C1-O2-C3-O4 -2°; O2-C3-C5-C6 -66°; C6-C7-C8-N9 59°; C8-N9-O10-P11 -168°; N9-O10-P11-C12 -176°, 8.86
5: C1-O2-C3-O4 -1°; O2-C3-C5-C6 -80°; C6-C7-C8-N9 55°; C8-N9-O10-P11 -175°; N9-O10-P11-C12 84°; hydrogen bond N21-H···O4 2.22 Å, 11.92